# Calculated enthalpies of isomers of C7H12O3 (isolated molecules, 298.15 K, ±1.9 kJ/mol)

isomer,enthalpy above the lowest of these (kJ/mol)
CC(C)CC(=O)OCC=O,0
CC(=O)C[C@@H](CO)C(C)=O,1
O=C(O)C/C=C/CCCO,7
C=C[C@@H](C)OC(=O)CCO,33
CO[C@@H]1C[C@H](C(C)=O)CO1,59
CCOC(=O)/C=C/COC,82
C=CCOC(=O)CCOC,98
COC/C=C/CC(=O)OC,100
COCC(=O)OCC1CC1,130
O=CC[C@@H](CCO)[C@H]1CO1,161
CO/C=C/[C@@H](C=O)COC,191
C#CC[C@@](O)(CCO)OC,197